**Enthalpies of isomers (calculated, isolated molecules, 298.15 K)**

C3H4N2O2 (±0.014 eV)

{"isomer": "NC#CC[N+](=O)[O-]", "relative_enthalpy_ev": 0.000}
{"isomer": "NCC#C[N+](=O)[O-]", "relative_enthalpy_ev": 0.714}

C7H13NO3 (±0.02 eV)

{"isomer": "COC1CCN(C(=O)O)CC1", "relative_enthalpy_ev": 0.000}
{"isomer": "O=C(O)C1CCN(CO)CC1", "relative_enthalpy_ev": 0.039}
{"isomer": "CCN1CCO[C@H](C(=O)O)C1", "relative_enthalpy_ev": 0.556}
{"isomer": "COC(=O)[C@H]1CN(C)CCO1", "relative_enthalpy_ev": 1.087}

CFN3O (±0.013 eV)

{"isomer": "Fc1nnno1", "relative_enthalpy_ev": 0.000}
{"isomer": "Fc1nnon1", "relative_enthalpy_ev": 0.485}

C4H3FN2O2S (±0.009 eV)

{"isomer": "O/N=C\\Sc1cnc(F)o1", "relative_enthalpy_ev": 0.000}
{"isomer": "O/N=C/Sc1cnc(F)o1", "relative_enthalpy_ev": 0.140}

C6H9NO3 (±0.009 eV)

{"isomer": "C[C@H]1C(=O)NC(=O)[C@@H]1CO", "relative_enthalpy_ev": 0.000}
{"isomer": "C[C@H]1C(=O)NC(=O)[C@H]1CO", "relative_enthalpy_ev": 0.077}

C9H14BN3O6S (±0.013 eV)

{"isomer": "OCC[C@]12NC[C@H](Oc3nnc(O)o3)[C@H]1[C@H](B(O)O)S2", "relative_enthalpy_ev": 0.000}
{"isomer": "OCC[C@]12NC[C@H](Oc3nnc(O)o3)[C@H]1[C@@H](B(O)O)S2", "relative_enthalpy_ev": 0.351}

C14H23NO4 (±0.013 eV)

{"isomer": "COC(=O)[C@H]1CC[C@H]2CC[C@@H](C=O)C[C@@H]2N1CCO", "relative_enthalpy_ev": 0.000}
{"isomer": "COC(=O)[C@H]1CC[C@@H]2CC[C@H](C=O)C[C@H]2N1CCO", "relative_enthalpy_ev": 0.010}
{"isomer": "COC(=O)[C@H]1CC[C@H]2CC[C@@H](C=O)C[C@H]2N1CCO", "relative_enthalpy_ev": 0.157}
{"isomer": "COC(=O)[C@H]1CC[C@H]2CC[C@H](C=O)C[C@H]2N1CCO", "relative_enthalpy_ev": 0.164}

C3H6FNOS (±0.014 eV)

{"isomer": "NCSC(=O)CF", "relative_enthalpy_ev": 0.000}
{"isomer": "NCC(=S)OCF", "relative_enthalpy_ev": 0.491}
{"isomer": "O/N=C(\\S)CCF", "relative_enthalpy_ev": 1.392}
{"isomer": "C[S@](=O)/C=N/CF", "relative_enthalpy_ev": 1.438}
{"isomer": "CSC[C@H](F)N=O", "relative_enthalpy_ev": 2.328}
{"isomer": "C[S@](=O)[C@@H]1C[N@@]1F", "relative_enthalpy_ev": 3.687}